Bonds broken and formed (computed, isolated molecules, 298.15 K, bond dissociation enthalpies in kJ/mol, ±2 kJ/mol)

N#CCc1cccc(CS)c1 + N → N#CCc1cccc(CN)c1 + S: ΔH 24 kJ/mol
  broken: C-S in N#CCc1cccc(CS)c1 263, N-H in N 449
  formed: C-N in N#CCc1cccc(CN)c1 308, S-H in S 380